## Conformers (calculated, isolated molecules, atoms numbered as in the SMILES, hydrogens last, ±0.004 eV)

### O=C/C=C\C(=O)CC(=O)O

conformer,shape,energy above the lowest (eV)
1,O1-C2-C3-C4 -174°; C3-C4-C5-O6 10°; C4-C5-C7-C8 62°; C5-C7-C8-O9 -4°; C7-C8-O10-H16 -179°,0.000
2,O1-C2-C3-C4 179°; C3-C4-C5-O6 2°; C4-C5-C7-C8 -65°; C5-C7-C8-O9 11°; C7-C8-O10-H16 -180°,0.000
3,O1-C2-C3-C4 177°; C3-C4-C5-O6 -17°; C4-C5-C7-C8 -178°; C5-C7-C8-O9 -97°; C7-C8-O10-H16 -176°,0.015
4,O1-C2-C3-C4 179°; C3-C4-C5-O6 -1°; C4-C5-C7-C8 180°; C5-C7-C8-O9 -180°; C7-C8-O10-H16 0°; hydrogen bond O10-H···O6 1.74 Å,0.031
5,O1-C2-C3-C4 0°; C3-C4-C5-O6 -104°; C4-C5-C7-C8 66°; C5-C7-C8-O9 -11°; C7-C8-O10-H16 180°,0.033

### O=C/C=C/C(=O)CC(F)(F)F

conformer,shape,energy above the lowest (eV)
1,O1-C2-C3-C4 -179°; C3-C4-C5-O6 -177°; C4-C5-C7-C8 87°; C5-C7-C8-F9 58°,0.000
2,O1-C2-C3-C4 -180°; C3-C4-C5-O6 -1°; C4-C5-C7-C8 -71°; C5-C7-C8-F9 64°,0.007
3,O1-C2-C3-C4 180°; C3-C4-C5-O6 180°; C4-C5-C7-C8 -180°; C5-C7-C8-F9 180°,0.007
4,O1-C2-C3-C4 -2°; C3-C4-C5-O6 -3°; C4-C5-C7-C8 -74°; C5-C7-C8-F9 -57°,0.062
5,O1-C2-C3-C4 4°; C3-C4-C5-O6 -179°; C4-C5-C7-C8 -88°; C5-C7-C8-F9 -177°,0.086